Distorted molecules, computed forces (eV/Å, ±0.009) and positions (Å). Atoms in the order of the SMILES, hydrogens last

# O=C1OC[C@H](c2cccs2)[C@@H]1B(O)O

Energy above the relaxed shape: 1.071 eV

23
forces, positions
O -0.001 -0.727 -2.384 -1.840 0.474 -3.280
C -1.225 1.421 2.320 -1.548 0.534 -2.144
O 0.617 0.002 1.418 -1.989 1.648 -1.451
C 0.258 -2.181 -1.263 -1.413 1.688 -0.096
C 1.088 0.378 -1.277 -1.051 0.207 0.190
C 1.487 -0.111 0.883 0.021 0.059 1.196
C 0.098 0.547 -0.371 0.297 -1.043 1.985
C -1.624 -6.524 2.437 1.520 -0.811 2.747
C 0.620 3.710 -1.427 2.142 0.317 2.628
S -0.245 -0.347 -0.160 1.246 1.306 1.485
C -2.074 -0.202 2.153 -0.783 -0.401 -1.281
B 1.287 -0.861 0.906 0.610 -0.658 -1.894
O 1.161 -0.269 0.602 0.775 -0.622 -3.228
O 0.963 -0.082 -0.501 1.612 -1.115 -1.110
H -0.122 0.366 0.004 -0.506 2.282 -0.119
H -0.607 0.855 -0.160 -2.100 1.961 0.678
H -0.876 -0.289 -0.209 -1.873 -0.300 0.650
H 1.061 1.225 0.191 -0.344 -1.975 1.974
H -0.333 1.854 -1.346 1.842 -1.678 3.461
H -0.361 -0.479 0.021 3.038 0.761 3.058
H 0.471 1.211 -0.486 -1.273 -1.429 -1.256
H -1.150 0.403 -1.162 -0.030 -0.296 -3.584
H -0.495 0.097 -0.189 1.585 -1.062 -0.153

# CN(/C=C/c1ccco1)CC(N)=O

Energy above the relaxed shape: 6.118 eV

25
forces, positions
C 11.921 3.867 4.878 -0.440 2.962 -0.381
N 2.214 -6.172 -3.120 0.066 1.739 -0.562
C 8.126 2.639 -1.788 -0.632 0.555 0.050
C -3.470 -1.641 1.388 0.132 -0.493 0.454
C 3.474 -0.979 -1.570 -0.760 -1.536 1.128
C -8.089 4.547 -0.215 -0.292 -2.824 1.578
C -1.082 2.691 -1.495 -1.534 -3.402 2.034
C -3.230 -10.959 6.174 -2.566 -2.425 1.682
O 7.074 7.317 -3.548 -2.211 -1.435 1.127
C -1.092 0.354 5.641 1.535 1.637 -0.735
C 1.470 -6.478 -1.873 2.271 0.753 -1.562
N -4.033 2.617 -0.312 1.482 0.243 -2.521
O -2.088 3.067 0.386 3.386 0.145 -1.397
H -1.672 -0.012 -1.288 -0.030 3.322 0.679
H 0.361 0.138 -0.877 -0.015 3.726 -1.001
H -12.554 0.352 -1.060 -1.314 2.958 -0.523
H -3.891 -0.088 0.700 -1.590 0.820 0.098
H -1.677 0.976 -0.288 1.231 -0.774 0.441
H 4.029 -1.350 -0.067 0.586 -3.271 1.559
H -0.689 -0.745 0.485 -1.589 -4.362 2.461
H 0.867 -0.405 -0.367 -3.636 -2.441 1.983
H 0.089 3.417 -0.656 2.134 2.469 -0.806
H 0.280 -0.706 -0.161 1.868 1.463 0.311
H 3.165 -1.433 0.242 0.471 0.690 -2.654
H 0.499 -1.017 -1.207 1.900 -0.300 -3.210